Calculated conformers (gas phase, atoms numbered as in the SMILES, hydrogens last, from a machine-learned potential, ±0.4 kJ/mol):

C=CO[C@@H](C#CC)/C=C/C(C)=O

conformer: shape | relative energy (kJ/mol)
1: C1-C2-O3-C4 -3°; C2-O3-C4-C5 73°; O3-C4-C8-C9 -132°; C8-C9-C10-C11 0° | 0.0
2: C1-C2-O3-C4 -3°; C2-O3-C4-C5 73°; O3-C4-C8-C9 1°; C8-C9-C10-C11 -180° | 1.2
3: C1-C2-O3-C4 -3°; C2-O3-C4-C5 73°; O3-C4-C8-C9 -128°; C8-C9-C10-C11 -172° | 2.6
4: C1-C2-O3-C4 1°; C2-O3-C4-C5 162°; O3-C4-C8-C9 132°; C8-C9-C10-C11 0° | 4.2
5: C1-C2-O3-C4 -3°; C2-O3-C4-C5 73°; O3-C4-C8-C9 127°; C8-C9-C10-C11 180° | 4.8

C=CO[C@@H](C#CC)/C=C\C=O

1: C1-C2-O3-C4 -4°; C2-O3-C4-C5 74°; O3-C4-C8-C9 134°; C8-C9-C10-O11 179° | 0.0
2: C1-C2-O3-C4 2°; C2-O3-C4-C5 163°; O3-C4-C8-C9 141°; C8-C9-C10-O11 -180° | 3.4
3: C1-C2-O3-C4 -4°; C2-O3-C4-C5 73°; O3-C4-C8-C9 -54°; C8-C9-C10-O11 179° | 4.3
4: C1-C2-O3-C4 4°; C2-O3-C4-C5 164°; O3-C4-C8-C9 -48°; C8-C9-C10-O11 178° | 6.7
5: C1-C2-O3-C4 -169°; C2-O3-C4-C5 66°; O3-C4-C8-C9 141°; C8-C9-C10-O11 178° | 6.8

C=CO[C@@H](C#CC)/C=C/Cc1ccccc1

1: C1-C2-O3-C4 -4°; C2-O3-C4-C5 74°; O3-C4-C8-C9 -126°; C8-C9-C10-C11 0°; C9-C10-C11-C12 92° | 0.0
2: C1-C2-O3-C4 -4°; C2-O3-C4-C5 74°; O3-C4-C8-C9 -125°; C8-C9-C10-C11 121°; C9-C10-C11-C12 106° | 1.0
3: C1-C2-O3-C4 -3°; C2-O3-C4-C5 73°; O3-C4-C8-C9 117°; C8-C9-C10-C11 118°; C9-C10-C11-C12 123° | 1.0
4: C1-C2-O3-C4 -4°; C2-O3-C4-C5 73°; O3-C4-C8-C9 -1°; C8-C9-C10-C11 -3°; C9-C10-C11-C12 89° | 1.8
5: C1-C2-O3-C4 0°; C2-O3-C4-C5 162°; O3-C4-C8-C9 128°; C8-C9-C10-C11 119°; C9-C10-C11-C12 131° | 2.5

C=CO[C@@H](C#CC)/C=C\Cc1ccccc1

1: C1-C2-O3-C4 -3°; C2-O3-C4-C5 72°; O3-C4-C8-C9 165°; C8-C9-C10-C11 118°; C9-C10-C11-C12 -44° | 0.0
2: C1-C2-O3-C4 -3°; C2-O3-C4-C5 73°; O3-C4-C8-C9 134°; C8-C9-C10-C11 108°; C9-C10-C11-C12 114° | 0.4
3: C1-C2-O3-C4 1°; C2-O3-C4-C5 163°; O3-C4-C8-C9 139°; C8-C9-C10-C11 109°; C9-C10-C11-C12 -55° | 2.8
4: C1-C2-O3-C4 177°; C2-O3-C4-C5 65°; O3-C4-C8-C9 108°; C8-C9-C10-C11 -102°; C9-C10-C11-C12 52° | 6.6
5: C1-C2-O3-C4 172°; C2-O3-C4-C5 63°; O3-C4-C8-C9 135°; C8-C9-C10-C11 109°; C9-C10-C11-C12 114° | 6.8